# Tautomers, calculated (isolated molecules, 298.15 K, machine-learned potential, ±1.5 kJ/mol)

tautomer A        tautomer B       ΔH (A to B) (kJ/mol)  ΔG (A to B) (kJ/mol)  B at equilibrium (%)
NCC1=NOC(=S)C1    NCc1cc(S)on1     -24                   -28                   >99
NCc1cc(=S)o[nH]1  NCc1cc(S)on1     -34                   -40                   >99
COCC(O)=NCBr      COCC(=O)NCBr     -63                   -66                   >99
COC=C(O)NCBr      COCC(=O)NCBr     -95                   -96                   >99
COC(O)=NC(=O)O    COC(=O)NC(=O)O   -55                   -57                   >99
COC(=O)N=C(O)O    COC(=O)NC(=O)O   -53                   -55                   >99
O=CCN=C(O)CC=O    O=CCNC(=O)CC=O   -59                   -58                   >99
O=CCN=C(O)C=CO    O=CCNC(=O)CC=O   -49                   -56                   >99
O=CCNC(=O)C=CO    O=CCNC(=O)CC=O   15                    9                     2
O=CCC(O)=NC=CO    O=CCNC(=O)CC=O   -62                   -66                   >99
OC1=C(F)CC(F)CC1  O=C1CCC(F)CC1F   -28                   -27                   >99
OC1=CCC(F)CC1F    O=C1CCC(F)CC1F   -31                   -31                   >99
COC1(C(=N)O)CC1   COC1(C(N)=O)CC1  -54                   -56                   >99